Computed effects of one substituent (isolated molecules, 298.15 K, ±0.4 kcal/mol):

Imine formation with methylamine with CN

substituent: molecule, product, reaction enthalpy (kcal/mol)
H: C#CC(C)=O, C#CC(C)=NC + O, -2.0
nitro: C#CC(=O)C[N+](=O)[O-], C#CC(C[N+](=O)[O-])=NC + O, -8.7
methoxymethyl: C#CC(=O)CCOC, C#CC(CCOC)=NC + O, -5.0
cyclopropyl: C#CC(=O)CC1CC1, C#CC(CC1CC1)=NC + O, -5.7
vinyl: C#CC(=O)CC=C, C#CC(CC=C)=NC + O, -5.6
carboxymethyl: C#CC(=O)CCC(=O)O, C#CC(CCC(=O)O)=NC + O, -5.8
isopropenyl: C#CC(=O)CC(=C)C, C#CC(CC(=C)C)=NC + O, -6.1

Proton affinity

substituent: molecule, product, proton affinity (kcal/mol)
difluoromethyl: N=C(CC(F)F)C(F)F, [NH2+]=C(CC(F)F)C(F)F, 207.3
dimethylphosphino: CP(C)CC(=N)C(F)F, CP(C)CC(=[NH2+])C(F)F, 216.6
4-chlorophenyl: N=C(Cc1ccc(Cl)cc1)C(F)F, [NH2+]=C(Cc1ccc(Cl)cc1)C(F)F, 213.2
mercapto: N=C(CS)C(F)F, [NH2+]=C(CS)C(F)F, 206.9
H: CC(=N)C(F)F, CC(=[NH2+])C(F)F, 209.3
bromo: N=C(CBr)C(F)F, [NH2+]=C(CBr)C(F)F, 203.4
formyl: N=C(CC=O)C(F)F, [NH2+]=C(CC=O)C(F)F, 211.4